Geometry and vibrations of CC[C@]1(C)OCCCC[C@]1(C(=O)Oc1nccnn1)S(N)(=O)=O, C13H20N4O5S (calculated, gas phase, Å, at the energy minimum)

Harmonic vibrations (cm^-1): 18, 36, 48, 68, 76, 99, 117, 152, 156, 168, 179, 193, 213, 226, 236, 251, 275, 281, 309, 312, 322, 337, 347, 357, 360, 392, 416, 438, 466, 480, 492, 511, 513, 529, 535, 580, 626, 627, 652, 685, 709, 770, 798, 814, 827, 842, 847, 870, 878, 895, 912, 915, 938, 963, 984, 1006, 1007, 1015, 1024, 1036, 1074, 1076, 1085, 1112, 1119, 1124, 1136, 1148, 1160, 1180, 1192, 1212, 1221, 1232, 1257, 1281, 1316, 1318, 1331, 1342, 1373, 1390, 1390, 1396, 1405, 1415, 1418, 1420, 1423, 1447, 1473, 1483, 1495, 1502, 1506, 1512, 1518, 1525, 1527, 1571, 1598, 1612, 1776, 3031, 3043, 3051, 3052, 3055, 3062, 3066, 3078, 3093, 3121, 3124, 3130, 3134, 3138, 3145, 3156, 3192, 3218, 3530, 3648
Zero-point energy: 9.440 eV
Entropy at 298.15 K (vibrations below 60 cm^-1 counted as 60): 632.2 J/(mol K)
Rotational constants (GHz): 0.428, 0.175, 0.163

43
CC[C@]1(C)OCCCC[C@]1(C(=O)Oc1nccnn1)S(N)(=O)=O C13H20N4O5S
O 1.1783 -1.7872 0.4419
H 1.6437 -0.0366 -1.4279
H 0.1919 2.3518 1.0144
H -3.1778 -1.0772 -0.8402
H -1.5433 1.9199 2.3491
O -0.5906 1.1394 -2.0069
N 2.0448 -3.1781 2.0416
H 2.0394 1.0366 -0.0757
H -2.5090 1.5550 -1.2950
S -1.9708 0.0166 1.3101
C 0.1710 3.6425 -0.7082
O -2.1482 -1.3099 1.8043
H 3.0285 -4.3726 3.4021
C 2.2727 -2.2251 1.1506
C 3.1389 -3.5930 2.6606
C 0.5689 -0.6941 0.9636
O 0.9571 -0.1876 1.9836
H -0.1484 4.5451 -0.1895
H -0.2426 -1.3910 -1.6361
C -0.0571 1.0972 -0.7009
H 1.7342 1.6971 -1.6888
H -1.0269 -2.2413 -0.3171
H -2.1583 1.9735 -2.9768
N -1.5231 0.9365 2.5723
H -1.9247 -0.4141 -3.5300
H 1.2559 3.6726 -0.7843
H 5.2887 -3.3550 2.8465
C -0.3127 2.4111 0.0480
N 4.5136 -2.0892 1.4373
O -3.0441 0.7289 0.6913
H -0.6461 0.6416 2.9811
H -2.5633 -2.1739 -2.0448
C 1.4385 0.9319 -0.9772
C -1.0277 -1.3135 -0.8831
C -2.3890 -1.2025 -1.5783
C -0.5846 -0.1913 0.0925
H -3.5479 -0.0391 -2.9650
N 3.4187 -1.6647 0.8084
C -2.0015 1.2258 -2.1984
H -1.3822 2.5141 0.2356
C -2.5056 -0.1268 -2.6507
C 4.3809 -3.0380 2.3557
H -0.2405 3.6643 -1.7155